Electron affinities of radicals (computed, gas phase, 298.15 K, ±2 kJ/mol):

radical: anion, electron affinity (kJ/mol)
[CH2]C(=O)Nc1ccn(C(C)C)c1: [CH2-]C(=O)Nc1ccn(C(C)C)c1, 145.6
CC(=O)[N]c1ccn(C(C)C)c1: CC(=O)[N-]c1ccn(C(C)C)c1, 202.7
[C]#Cc1[nH]nc(NS(=O)(=O)c2cncn2C)c1C(=O)O: [C-]#Cc1[nH]nc(NS(=O)(=O)c2cncn2C)c1C(=O)O, 402.2
C#CC1=C(C(=O)O)C(NS(=O)(=O)c2cncn2C)=N[N]1: C#Cc1[n-]nc(NS(=O)(=O)c2cncn2C)c1C(=O)O, 374.7
C#Cc1[nH]nc([N]S(=O)(=O)c2cncn2C)c1C(=O)O: C#Cc1[nH]nc([N-]S(=O)(=O)c2cncn2C)c1C(=O)O, 345.1
C#Cc1[nH]nc(NS(=O)(=O)c2cncn2C)c1C([O])=O: C#Cc1[nH]nc(NS(=O)(=O)c2cncn2C)c1C(=O)[O-], 447.7
CSC1C[N]C(C(F)F)(N(C)C)C(OC(F)(F)F)(C(F)(F)F)C1: CSC1C[N-]C(C(F)F)(N(C)C)C(OC(F)(F)F)(C(F)(F)F)C1, 208.6
[CH2]C(=O)CC(N)(O)CF: [CH2-]C(=O)CC(N)(O)CF, 251.8
CC(=O)[CH]C(N)(O)CF: CC(=O)[CH-]C(N)(O)CF, 252.4
CC(=O)CC([NH])(O)CF: CC(=O)CC([NH-])(O)CF, 191.6
CC(=O)CC(N)([O])CF: CC(=O)CC(N)([O-])CF, 283.1
[O]B(O)C1CCC1c1ccc(F)cc1: [O-]B(O)C1CCC1c1ccc(F)cc1, 322.5
[NH]C(=O)c1cnccc1O: [NH-]C(=O)c1cnccc1O, 371.5
NC(=O)c1cnccc1[O]: NC(=O)c1cnccc1[O-], 351.6
[CH2]C(=O)Nc1cccc2c1nnn2C(C)(C)C: [CH2-]C(=O)Nc1cccc2c1nnn2C(C)(C)C, 193.2
CC(=O)[N]c1cccc2c1nnn2C(C)(C)C: CC(=O)[N-]c1cccc2c1nnn2C(C)(C)C, 267.0
[CH2]C(=O)N=CC(=C)C: C=C(C)C=NC([CH2-])=O, 205.5